A relaxed molecule: computed positions (Å); atoms in no particular order

17
C5H9NOS
N -1.230 -2.782 -0.996
C 0.338 -0.028 0.435
C -1.224 1.827 1.088
C -0.366 -2.034 -0.817
H 0.126 -0.545 1.371
H -1.707 0.167 -0.193
H -1.497 1.325 2.016
S 2.144 -2.101 -0.037
H -0.618 1.332 -0.921
C -0.855 0.818 0.011
H -0.388 2.493 1.304
H 1.211 0.608 0.596
C 0.740 -1.070 -0.603
O 1.038 -0.387 -1.792
H 2.943 -1.047 0.175
H 1.412 -1.017 -2.416
H -2.068 2.440 0.778

Bonds of each atom but hydrogen, with their lengths:
N1: C4 1.157
C2: H5 1.090, C10 1.523, H12 1.092, C13 1.525
C3: H7 1.090, C10 1.521, H11 1.090, H17 1.088
C4: N1 1.157, C13 1.483
S8: C13 1.832, H15 1.340
C10: C2 1.523, C3 1.521, H6 1.091, H9 1.090
C13: C2 1.525, C4 1.483, S8 1.832, O14 1.403
O14: C13 1.403, H16 0.962

Triple bond: N1#C4

SMILES: CCC[C@@](O)(S)C#N

Atoms in the order of the SMILES: C3, C10, C2, C13, O14, S8, C4, N1